## Computed conformers (gas phase, atoms numbered as in the SMILES, hydrogens last, machine-learned potential, ±0.1 kcal/mol)

### CP(C)[C@H]1N[C@@H]1CO

conformer	shape	ΔE (kcal/mol)
1	C1-P2-C4-N5 94°; N5-C6-C7-O8 -33°; C6-C7-O8-H20 41°; hydrogen bond O8-H···N5 2.17 Å	0.00
2	C1-P2-C4-N5 92°; N5-C6-C7-O8 73°; C6-C7-O8-H20 -58°	0.96
3	C1-P2-C4-N5 -164°; N5-C6-C7-O8 -155°; C6-C7-O8-H20 61°	2.29

### CC[C@]1(C(=O)Oc2cnc(B(O)O)[nH]2)COCSC1

conformer	shape	ΔE (kcal/mol)
1	C1-C2-C3-C4 -58°; C2-C3-C4-O5 97°; C3-C4-O6-C7 176°; C4-O6-C7-C8 -175°; N9-C10-B11-O12 180°; C2 on C3 equatorial; C4 on C3 axial; hydrogen bond N14-H···O5 2.08 Å	0.00
2	C1-C2-C3-C4 53°; C2-C3-C4-O5 -121°; C3-C4-O6-C7 -178°; C4-O6-C7-C8 178°; N9-C10-B11-O12 0°; C2 on C3 axial; C4 on C3 equatorial; hydrogen bond N14-H···O5 2.08 Å	0.01
3	C1-C2-C3-C4 59°; C2-C3-C4-O5 74°; C3-C4-O6-C7 177°; C4-O6-C7-C8 -178°; N9-C10-B11-O12 0°; C2 on C3 equatorial; C4 on C3 axial; hydrogen bond N14-H···O5 2.07 Å	0.05
4	C1-C2-C3-C4 65°; C2-C3-C4-O5 37°; C3-C4-O6-C7 -177°; C4-O6-C7-C8 176°; N9-C10-B11-O12 0°; C2 on C3 axial; C4 on C3 equatorial; hydrogen bond N14-H···O5 2.03 Å	5.71